**Bond lengths and angles (computed, isolated molecules, atoms numbered as in the SMILES, hydrogens last)**

CC(C)[C@H]1CCCC[C@@H]1C=O

{"bond": "C1-C2", "length_angstrom": 1.525}
{"bond": "C2-C3", "length_angstrom": 1.526}
{"bond": "C2-C4", "length_angstrom": 1.540}
{"bond": "C4-C5", "length_angstrom": 1.529}
{"bond": "C5-C6", "length_angstrom": 1.525}
{"bond": "C6-C7", "length_angstrom": 1.522}
{"bond": "C7-C8", "length_angstrom": 1.523}
{"bond": "C8-C9", "length_angstrom": 1.534}
{"bond": "C9-C10", "length_angstrom": 1.502}
{"bond": "C10=O11", "length_angstrom": 1.208}
{"bond": "C9-C4", "length_angstrom": 1.537}
{"bond": "C1-H12", "length_angstrom": 1.090}
{"bond": "C1-H13", "length_angstrom": 1.091}
{"bond": "C1-H14", "length_angstrom": 1.090}
{"bond": "C2-H15", "length_angstrom": 1.095}
{"bond": "C3-H16", "length_angstrom": 1.089}
{"bond": "C3-H17", "length_angstrom": 1.090}
{"bond": "C3-H18", "length_angstrom": 1.091}
{"bond": "C4-H19", "length_angstrom": 1.099}
{"bond": "C5-H20", "length_angstrom": 1.094}
{"bond": "C5-H21", "length_angstrom": 1.090}
{"bond": "C6-H22", "length_angstrom": 1.094}
{"bond": "C6-H23", "length_angstrom": 1.091}
{"bond": "C7-H24", "length_angstrom": 1.094}
{"bond": "C7-H25", "length_angstrom": 1.091}
{"bond": "C8-H26", "length_angstrom": 1.091}
{"bond": "C8-H27", "length_angstrom": 1.095}
{"bond": "C9-H28", "length_angstrom": 1.092}
{"bond": "C10-H29", "length_angstrom": 1.109}

{"angle": "C1-C2-C3", "value_degrees": 110.4}
{"angle": "C1-C2-C4", "value_degrees": 111.6}
{"angle": "C3-C2-C4", "value_degrees": 113.7}
{"angle": "C2-C4-C5", "value_degrees": 114.0}
{"angle": "C2-C4-C9", "value_degrees": 112.2}
{"angle": "C5-C4-C9", "value_degrees": 109.7}
{"angle": "C4-C5-C6", "value_degrees": 111.6}
{"angle": "C5-C6-C7", "value_degrees": 111.0}
{"angle": "C6-C7-C8", "value_degrees": 110.7}
{"angle": "C7-C8-C9", "value_degrees": 111.1}
{"angle": "C8-C9-C10", "value_degrees": 108.5}
{"angle": "C8-C9-C4", "value_degrees": 111.0}
{"angle": "C10-C9-C4", "value_degrees": 110.4}
{"angle": "C9-C10-O11", "value_degrees": 125.2}

CC(C)[C@H]1CCCC[C@H]1CO

{"bond": "C1-C2", "length_angstrom": 1.527}
{"bond": "C2-C3", "length_angstrom": 1.526}
{"bond": "C2-C4", "length_angstrom": 1.539}
{"bond": "C4-C5", "length_angstrom": 1.533}
{"bond": "C5-C6", "length_angstrom": 1.526}
{"bond": "C6-C7", "length_angstrom": 1.522}
{"bond": "C7-C8", "length_angstrom": 1.523}
{"bond": "C8-C9", "length_angstrom": 1.532}
{"bond": "C9-C10", "length_angstrom": 1.520}
{"bond": "C10-O11", "length_angstrom": 1.425}
{"bond": "C9-C4", "length_angstrom": 1.542}
{"bond": "C1-H12", "length_angstrom": 1.090}
{"bond": "C1-H13", "length_angstrom": 1.092}
{"bond": "C1-H14", "length_angstrom": 1.088}
{"bond": "C2-H15", "length_angstrom": 1.095}
{"bond": "C3-H16", "length_angstrom": 1.089}
{"bond": "C3-H17", "length_angstrom": 1.092}
{"bond": "C3-H18", "length_angstrom": 1.090}
{"bond": "C4-H19", "length_angstrom": 1.099}
{"bond": "C5-H20", "length_angstrom": 1.089}
{"bond": "C5-H21", "length_angstrom": 1.095}
{"bond": "C6-H22", "length_angstrom": 1.091}
{"bond": "C6-H23", "length_angstrom": 1.095}
{"bond": "C7-H24", "length_angstrom": 1.091}
{"bond": "C7-H25", "length_angstrom": 1.093}
{"bond": "C8-H26", "length_angstrom": 1.089}
{"bond": "C8-H27", "length_angstrom": 1.094}
{"bond": "C9-H28", "length_angstrom": 1.092}
{"bond": "C10-H29", "length_angstrom": 1.093}
{"bond": "C10-H30", "length_angstrom": 1.093}
{"bond": "O11-H31", "length_angstrom": 0.958}

{"angle": "C1-C2-C3", "value_degrees": 108.9}
{"angle": "C1-C2-C4", "value_degrees": 111.4}
{"angle": "C3-C2-C4", "value_degrees": 111.8}
{"angle": "C2-C4-C5", "value_degrees": 112.4}
{"angle": "C2-C4-C9", "value_degrees": 114.0}
{"angle": "C5-C4-C9", "value_degrees": 110.9}
{"angle": "C4-C5-C6", "value_degrees": 112.2}
{"angle": "C5-C6-C7", "value_degrees": 111.5}
{"angle": "C6-C7-C8", "value_degrees": 110.2}
{"angle": "C7-C8-C9", "value_degrees": 112.5}
{"angle": "C8-C9-C10", "value_degrees": 111.6}
{"angle": "C8-C9-C4", "value_degrees": 110.5}
{"angle": "C10-C9-C4", "value_degrees": 112.6}
{"angle": "C9-C10-O11", "value_degrees": 107.9}